Tautomers (computed, gas phase, 298.15 K, ±0.3 to 0.8 kcal/mol)

tautomer A,tautomer B,ΔH (A to B) (kcal/mol),ΔG (A to B) (kcal/mol),B at equilibrium (%)
CSc1cccc(NC(C=O)C(N)=O)c1C,C=C1C(SC)=CC=CC1=NC(CO)C(=N)O,45.0,45.2,<1
CSc1cccc(NC(C=O)C(N)=O)c1C,CSc1cccc(N=C(C=O)C(N)O)c1C,27.9,27.8,<1
CSc1cccc(NC(C=O)C(N)=O)c1C,CSc1cccc(NC(=CO)C(N)=O)c1C,-0.7,-0.3,63
CSc1cccc(NC(C=O)C(N)=O)c1C,C=C1C(N=C(CO)C(=N)O)=CCC=C1SC,43.4,43.8,<1
NC(=O)c1cccc(N(CNO)C(F)F)c1N,N=C(O)c1cccc(N(CNO)C(F)F)c1N,14.4,15.0,<1
NC(=O)c1cccc(N(CNO)C(F)F)c1N,N=C(O)C1C=CC=C(N(CNO)C(F)F)C1=N,44.9,45.1,<1
NC(=O)c1cccc(N(CNO)C(F)F)c1N,N=C1C(N(CNO)C(F)F)=CC=CC1C(N)=O,33.2,32.8,<1
C#Cc1nc2ccc(Cc3ccccc3)cc2[nH]1,C#Cc1nc2cc(Cc3ccccc3)ccc2[nH]1,0.1,0.1,45
N#CCC=C=CS,N#CCC=CC=S,-15.9,-15.2,>99
CN(C)C(=O)Cc1ccc(N)cc1,CN(C)C(O)=Cc1ccc(N)cc1,19.9,20.7,<1
C#CCNC(=O)OCC(C)C,C#CCN=C(O)OCC(C)C,18.9,19.1,<1